Conformers, computed (gas phase, atoms numbered as in the SMILES, hydrogens last, from a machine-learned potential, ±0.004 eV):

**O=Cn1nnnc1OC(=O)OB(O)c1ncno1**

conformer	shape	energy above the lowest (eV)
1	O1-C2-N3-N4 179°; N6-C7-O8-C9 121°; C7-O8-C9-O10 176°; O8-C9-O11-B12 165°; C9-O11-B12-O13 16°; hydrogen bond O13-H···O10 2.01 Å	0.000
2	O1-C2-N3-N4 180°; N6-C7-O8-C9 118°; C7-O8-C9-O10 -7°; O8-C9-O11-B12 -176°; C9-O11-B12-O13 0°; hydrogen bond O13-H···O10 1.95 Å	0.002
3	O1-C2-N3-N4 180°; N6-C7-O8-C9 -117°; C7-O8-C9-O10 7°; O8-C9-O11-B12 178°; C9-O11-B12-O13 1°; hydrogen bond O13-H···O10 1.95 Å	0.016
4	O1-C2-N3-N4 -2°; N6-C7-O8-C9 -108°; C7-O8-C9-O10 -4°; O8-C9-O11-B12 139°; C9-O11-B12-O13 154°	0.222
5	O1-C2-N3-N4 -177°; N6-C7-O8-C9 -117°; C7-O8-C9-O10 6°; O8-C9-O11-B12 -1°; C9-O11-B12-O13 -5°	0.238

**O=Cn1nnnc1Oc1ccccc1**

conformer	shape	energy above the lowest (eV)
1	O1-C2-N3-N4 -179°; N6-C7-O8-C9 1°; C7-O8-C9-C10 171°	0.000
2	O1-C2-N3-N4 0°; N6-C7-O8-C9 -7°; C7-O8-C9-C10 -46°	0.077
3	O1-C2-N3-N4 1°; N6-C7-O8-C9 -104°; C7-O8-C9-C10 -162°	0.185